## Weakest bonds of unstable molecules, computed (isolated molecules, 298.15 K, ±2 kJ/mol)

molecule	weakest bond	bond dissociation enthalpy (kJ/mol)
CN(Cc1ccc([N+](=O)[O-])cc1)[N+](=O)[O-]	N-N	193.5
CC(Cc1ccccc1)OO	O-O	189.9
NCNC(=O)N[N+](=O)[O-]	N-N	207.7
CC(=O)NCc1cccc(C(=O)OO)c1	O-O	189.8
C#CCOC(=O)CO[N+](=O)[O-]	N-O	175.2
O=C(O)C1CN([N+](=O)[O-])CCO1	N-N	194.7
O=C(O)C1CCN([N+](=O)[O-])CC1	N-N	203.5
O=[N+]([O-])N1C=CC=CC1	N-N	110.9